# Effects of one substituent, calculated (gas phase, 298.15 K, ±2 kJ/mol)

## Bond dissociation enthalpy

substituent	molecule	product	bond dissociation enthalpy (kJ/mol)
methoxy	CON1CCC(Cc2ccccc2)C1	CON1C[CH]C(Cc2ccccc2)C1 + [H]	410.9
acetyl	CC(=O)N1CCC(Cc2ccccc2)C1	CC(=O)N1C[CH]C(Cc2ccccc2)C1 + [H]	410.6
tert-butyl	CC(C)(C)N1CCC(Cc2ccccc2)C1	CC(C)(C)N1C[CH]C(Cc2ccccc2)C1 + [H]	407.2
nitro	O=[N+]([O-])N1CCC(Cc2ccccc2)C1	O=[N+]([O-])N1C[CH]C(Cc2ccccc2)C1 + [H]	413.6
hydroxy	ON1CCC(Cc2ccccc2)C1	ON1C[CH]C(Cc2ccccc2)C1 + [H]	410.6
fluoro	FN1CCC(Cc2ccccc2)C1	FN1C[CH]C(Cc2ccccc2)C1 + [H]	411.8
bromo	BrN1CCC(Cc2ccccc2)C1	BrN1C[CH]C(Cc2ccccc2)C1 + [H]	410.9
vinyl	C=CN1CCC(Cc2ccccc2)C1	C=CN1C[CH]C(Cc2ccccc2)C1 + [H]	412.0
aminomethyl	NCN1CCC(Cc2ccccc2)C1	NCN1C[CH]C(Cc2ccccc2)C1 + [H]	408.2
formyl	O=CN1CCC(Cc2ccccc2)C1	O=CN1C[CH]C(Cc2ccccc2)C1 + [H]	414.7
isopropyl	CC(C)N1CCC(Cc2ccccc2)C1	CC(C)N1C[CH]C(Cc2ccccc2)C1 + [H]	409.0
trifluoromethyl	FC(F)(F)N1CCC(Cc2ccccc2)C1	FC(F)(F)N1C[CH]C(Cc2ccccc2)C1 + [H]	410.5

substituent	molecule	product	bond dissociation enthalpy (kJ/mol)
methoxy	COCC(C)(O)O	COC[C](C)O + [OH]	414.8
cyclopropyl	CC(O)(O)CC1CC1	C[C](O)CC1CC1 + [OH]	419.0
methoxycarbonyl	COC(=O)CC(C)(O)O	COC(=O)C[C](C)O + [OH]	417.0
2-hydroxyethyl	CC(O)(O)CCCO	C[C](O)CCCO + [OH]	421.1
acetyl	CC(=O)CC(C)(O)O	C[C](O)CC(C)=O + [OH]	416.6
H	CC(C)(O)O	C[C](C)O + [OH]	421.1
4-methylphenyl	Cc1ccc(CC(C)(O)O)cc1	C[C](O)Cc1ccc(C)cc1 + [OH]	419.9

## Proton affinity

substituent	molecule	product	proton affinity (kJ/mol)
carboxy	O=C(O)CC(=O)Nc1cccc(F)c1	O=C(O)CC(=[OH+])Nc1cccc(F)c1	882.8
methoxy	COCC(=O)Nc1cccc(F)c1	COCC(=[OH+])Nc1cccc(F)c1	879.2
methyl	CCC(=O)Nc1cccc(F)c1	CCC(=[OH+])Nc1cccc(F)c1	879.1
carbamoyl	NC(=O)CC(=O)Nc1cccc(F)c1	NC(=O)CC(=[OH+])Nc1cccc(F)c1	905.7
phenyl	O=C(Cc1ccccc1)Nc1cccc(F)c1	[OH+]=C(Cc1ccccc1)Nc1cccc(F)c1	893.8
amino	NCC(=O)Nc1cccc(F)c1	NCC(=[OH+])Nc1cccc(F)c1	904.5
hydroxy	O=C(CO)Nc1cccc(F)c1	OCC(=[OH+])Nc1cccc(F)c1	877.4
trifluoromethyl	O=C(CC(F)(F)F)Nc1cccc(F)c1	[OH+]=C(CC(F)(F)F)Nc1cccc(F)c1	843.2
fluoro	O=C(CF)Nc1cccc(F)c1	[OH+]=C(CF)Nc1cccc(F)c1	840.4
methylsulfonyl	CS(=O)(=O)CC(=O)Nc1cccc(F)c1	CS(=O)(=O)CC(=[OH+])Nc1cccc(F)c1	861.0
tert-butyl	CC(C)(C)CC(=O)Nc1cccc(F)c1	CC(C)(C)CC(=[OH+])Nc1cccc(F)c1	892.5
acetoxy	CC(=O)OCC(=O)Nc1cccc(F)c1	CC(=O)OCC(=[OH+])Nc1cccc(F)c1	888.1